Computed positions (Å) and forces (kcal/mol/Å, ±0.2), distorted molecules. Atoms in the order of the SMILES, hydrogens last

# NC(=O)[C@H]1C[C@@H]1C1CC1

Energy above the relaxed shape: 169.2 kcal/mol

{"atoms": ["N", "C", "O", "C", "C", "C", "C", "C", "C", "H", "H", "H", "H", "H", "H", "H", "H", "H", "H", "H"],
 "positions": [[-2.946, 0.321, 1.674], [-1.548, 0.396, 1.88], [-1.014, 0.42, 2.798], [-0.867, 0.502, 0.512], [0.505, 1.199, 0.441], [0.568, -0.333, 0.391], [0.862, -1.152, -0.731], [0.902, -0.357, -2.126], [2.169, -0.621, -1.502], [-3.403, 0.265, 2.665], [-3.329, 0.308, 0.955], [-1.35, 0.574, -0.357], [0.776, 1.53, 1.484], [0.749, 1.853, -0.405], [0.749, -0.789, 1.301], [0.44, -2.136, -0.818], [0.519, -0.799, -2.996], [0.631, 0.89, -2.085], [2.688, -0.148, -1.095], [2.738, -1.662, -2.016]],
 "forces": [[183.0, 1.1, 442.0], [-213.9, 5.6, -435.5], [201.9, 3.9, 387.8], [101.1, -19.0, 63.7], [-4.4, -25.3, 48.6], [-74.0, 73.5, 9.5], [30.6, 56.6, -98.1], [-34.2, 109.2, 52.2], [-280.9, -452.6, -272.7], [9.7, 2.2, -74.0], [-179.9, -6.5, -332.4], [-52.6, -2.1, -71.4], [0.6, 1.9, -34.0], [-2.9, -10.4, 12.8], [12.1, -11.5, 43.9], [11.7, -7.4, 1.4], [0.7, -16.3, -21.9], [7.6, -87.6, -4.0], [313.6, 308.2, 249.0], [-29.9, 76.2, 33.2]]}

# COC(=O)C(=O)C(C)C

Energy above the relaxed shape: 41.0 kcal/mol

{"atoms": ["C", "O", "C", "O", "C", "O", "C", "C", "C", "H", "H", "H", "H", "H", "H", "H", "H", "H", "H"],
 "positions": [[-1.125, -1.794, -2.749], [-0.231, -0.916, -2.133], [-0.409, -0.888, -0.891], [-1.203, -1.48, -0.275], [0.778, 0.041, -0.209], [1.672, 0.339, -0.823], [0.391, 0.409, 1.282], [1.697, 0.936, 1.965], [-0.714, 1.351, 1.201], [-0.971, -1.67, -3.88], [-1.093, -2.862, -2.461], [-2.175, -1.443, -2.574], [0.111, -0.535, 1.714], [2.51, 0.231, 1.94], [1.496, 1.186, 2.882], [2.089, 1.885, 1.392], [-1.589, 0.98, 0.813], [-0.943, 1.75, 2.329], [-0.361, 2.325, 0.689]],
 "forces": [[-52.4, -3.9, -76.7], [15.8, -10.5, -74.3], [86.9, 66.6, 63.9], [-60.5, -40.7, 48.1], [-178.5, -59.5, 100.8], [139.9, 48.5, -84.9], [83.8, -26.9, -36.0], [10.5, 15.1, -145.8], [25.6, 111.2, 82.4], [0.9, -9.5, 40.1], [12.1, 18.0, 2.7], [20.2, -8.5, 1.0], [-7.7, -7.9, 8.7], [2.0, -9.8, -2.2], [-23.3, 34.0, 120.5], [-19.2, -39.9, 24.2], [-45.0, -18.2, -23.9], [6.1, -23.0, -58.9], [-17.4, -35.3, 10.2]]}